Distorted molecules: calculated forces (kcal/mol/Å, ±0.2) and positions (Å); atoms in the order of the SMILES, hydrogens last

# Br[C@@H](Cc1ccncc1)c1ccncc1

Energy above the relaxed shape: 9.2 kcal/mol

atom Fx Fy Fz x y z
Br1 0.1 -0.1 0.0 -1.140 1.311 3.303
C2 0.2 0.0 0.0 -0.188 0.616 1.738
C3 0.7 -0.2 1.5 -0.484 -0.880 1.606
C4 -5.1 4.2 8.9 0.345 -1.481 0.504
C5 1.1 -0.4 -0.1 1.647 -1.913 0.743
C6 14.2 -3.5 8.1 2.401 -2.412 -0.313
N7 38.2 -7.9 30.2 1.952 -2.503 -1.567
C8 -51.0 -12.9 -153.9 0.737 -2.080 -1.686
C9 -17.1 17.4 54.4 -0.129 -1.575 -0.801
C10 0.3 0.4 -0.1 -0.559 1.392 0.510
C11 -0.5 0.1 -0.5 -1.883 1.539 0.102
C12 -0.1 -0.3 0.4 -2.147 2.191 -1.094
N13 -0.4 0.0 0.0 -1.201 2.695 -1.895
C14 0.7 0.1 0.4 0.061 2.554 -1.492
C15 -0.6 -0.3 0.0 0.431 1.920 -0.309
H16 -0.3 -0.1 -0.1 0.863 0.770 1.971
H17 -0.1 0.1 0.1 -0.259 -1.364 2.556
H18 0.2 -0.1 -0.1 -1.547 -1.014 1.404
H19 0.0 -0.1 -0.1 2.071 -1.871 1.737
H20 0.7 0.0 1.5 3.413 -2.755 -0.145
H21 15.2 5.3 53.7 0.350 -2.166 -2.808
H22 3.2 -2.1 -4.0 -1.129 -1.247 -1.051
H23 0.3 0.1 -0.1 -2.697 1.168 0.710
H24 0.0 0.1 0.0 -3.168 2.316 -1.430
H25 0.0 -0.1 0.0 0.819 2.968 -2.145
H26 0.3 0.1 0.0 1.475 1.829 -0.045

# C[Si](C)(C)[C@@H](N)C[N+](=O)[O-]

Energy above the relaxed shape: 101.0 kcal/mol

atom Fx Fy Fz x y z
C1 -181.1 45.2 42.0 -0.714 1.544 1.335
Si2 -23.8 -95.9 -11.4 -0.640 0.808 -0.244
C3 73.7 44.3 -93.9 0.503 1.700 -1.162
C4 -5.6 105.6 44.1 -2.316 0.419 -1.127
C5 -263.0 -20.2 -60.6 0.341 -0.877 0.028
N6 99.0 17.6 -23.2 0.433 -1.539 -1.235
C7 199.7 -30.5 74.5 1.200 -0.869 1.028
N8 -202.5 72.0 41.0 1.822 -2.336 1.304
O9 159.0 -58.8 -40.4 2.878 -2.485 0.934
O10 38.2 -9.9 -8.3 0.963 -3.094 1.802
H11 36.6 -46.5 -13.3 -1.424 2.553 1.309
H12 26.9 3.4 -26.0 -1.480 1.005 2.028
H13 88.8 22.9 51.8 -0.072 1.873 2.012
H14 -15.3 25.5 8.3 0.260 2.689 -1.484
H15 -4.7 -12.5 20.3 0.734 1.340 -2.200
H16 -6.6 -6.8 6.7 1.495 1.833 -0.711
H17 13.5 -71.6 22.7 -2.684 1.575 -1.469
H18 9.3 9.8 -10.9 -3.072 -0.052 -0.467
H19 8.1 -27.9 -38.9 -2.181 -0.098 -2.011
H20 37.3 39.5 3.2 -0.623 -1.537 0.405
H21 4.1 15.0 -10.4 0.605 -2.543 -1.043
H22 -36.2 -38.5 -19.8 1.385 -1.095 -1.502
H23 -17.1 -2.9 -9.7 2.181 -0.337 0.893
H24 -38.2 21.4 52.2 0.929 -0.627 1.980

# CO[C@@H](O)C(=O)Cc1ccc(N)cc1

Energy above the relaxed shape: 7.2 kcal/mol

atom Fx Fy Fz x y z
C1 -27.4 -5.0 -16.0 0.340 -2.470 2.204
O2 12.4 6.7 20.3 0.394 -1.075 2.319
C3 -16.4 0.1 -16.1 -0.802 -0.445 2.037
O4 11.6 2.5 5.5 -1.874 -0.726 2.883
C5 -12.7 16.2 8.7 -0.479 1.041 2.073
O6 17.8 -4.4 -15.7 -1.111 1.732 2.860
C7 0.0 3.4 43.2 0.619 1.555 1.141
C8 -5.0 -12.2 -12.6 0.459 1.118 -0.245
C9 19.8 -23.4 -42.2 -0.483 1.699 -1.079
C10 -27.0 39.5 35.5 -0.622 1.250 -2.412
C11 6.5 -2.1 -0.3 0.092 0.186 -2.896
N12 -6.3 -15.2 -16.7 -0.126 -0.276 -4.163
C13 12.5 16.1 57.9 1.005 -0.433 -2.071
C14 -1.9 -27.4 -51.4 1.186 0.052 -0.724
H15 16.7 -8.7 7.2 1.303 -2.842 2.445
H16 1.4 -2.6 1.7 0.101 -2.726 1.162
H17 7.1 2.9 0.4 -0.442 -2.906 2.838
H18 -4.2 1.2 0.7 -1.100 -0.742 1.023
H19 -0.1 -6.6 -7.4 -1.911 0.013 3.520
H20 0.9 4.1 3.0 0.625 2.636 1.221
H21 -5.3 5.2 -6.3 1.548 1.156 1.584
H22 -19.4 22.2 8.7 -1.006 2.548 -0.756
H23 5.3 -6.3 0.1 -1.348 1.777 -3.034
H24 12.6 -11.1 -4.1 0.620 -0.793 -4.559
H25 -8.6 13.5 -4.2 -0.491 0.352 -4.838
H26 4.3 -6.9 -2.1 1.590 -1.259 -2.422
H27 5.4 -1.8 2.4 1.879 -0.456 -0.078